Bond dissociation enthalpy by substituent (calculated, gas phase, 298.15 K, ±0.5 kcal/mol)

| substituent | molecule | product | bond dissociation enthalpy (kcal/mol) |
| --- | --- | --- | --- |
| dimethylamino | C#CCOc1cccc(N(C)C)c1 | C#CC[O] + CN(C)c1c[c]ccc1 | 101.9 |
| methyl | C#CCOc1cccc(C)c1 | C#CC[O] + Cc1c[c]ccc1 | 101.9 |
| H | C#CCOc1ccccc1 | C#CC[O] + [c]1ccccc1 | 101.9 |
| amino | C#CCOc1cccc(N)c1 | C#CC[O] + Nc1c[c]ccc1 | 102.0 |
| ethyl | C#CCOc1cccc(CC)c1 | C#CC[O] + CCc1c[c]ccc1 | 102.0 |
| methoxy | C#CCOc1cccc(OC)c1 | C#CC[O] + COc1c[c]ccc1 | 102.0 |
| methylthio | C#CCOc1cccc(SC)c1 | C#CC[O] + CSc1c[c]ccc1 | 102.1 |
| isopropyl | C#CCOc1cccc(C(C)C)c1 | C#CC[O] + CC(C)c1c[c]ccc1 | 102.2 |
| cyclopropyl | C#CCOc1cccc(C2CC2)c1 | C#CC[O] + [c]1cccc(C2CC2)c1 | 102.2 |
| bromo | C#CCOc1cccc(Br)c1 | C#CC[O] + Brc1c[c]ccc1 | 102.2 |
| aminomethyl | C#CCOc1cccc(CN)c1 | C#CC[O] + NCc1c[c]ccc1 | 102.2 |
| vinyl | C#CCOc1cccc(C=C)c1 | C#CC[O] + C=Cc1c[c]ccc1 | 102.3 |
| phenyl | C#CCOc1cccc(-c2ccccc2)c1 | C#CC[O] + [c]1cccc(-c2ccccc2)c1 | 102.4 |
| acetamido | C#CCOc1cccc(NC(C)=O)c1 | C#CC[O] + CC(=O)Nc1c[c]ccc1 | 102.5 |
| acetyl | C#CCOc1cccc(C(C)=O)c1 | C#CC[O] + CC(=O)c1c[c]ccc1 | 102.6 |
| carboxy | C#CCOc1cccc(C(=O)O)c1 | C#CC[O] + O=C(O)c1c[c]ccc1 | 102.6 |
| carbamoyl | C#CCOc1cccc(C(N)=O)c1 | C#CC[O] + NC(=O)c1c[c]ccc1 | 102.8 |
| trifluoromethyl | C#CCOc1cccc(C(F)(F)F)c1 | C#CC[O] + FC(F)(F)c1c[c]ccc1 | 102.8 |
| formyl | C#CCOc1cccc(C=O)c1 | C#CC[O] + O=Cc1c[c]ccc1 | 102.8 |
| methylsulfonyl | C#CCOc1cccc(S(C)(=O)=O)c1 | C#CC[O] + CS(=O)(=O)c1c[c]ccc1 | 103.2 |

| substituent | molecule | product | bond dissociation enthalpy (kcal/mol) |
| --- | --- | --- | --- |
| vinyl | C=CCOC=C | C=C[CH]OC=C + [H] | 82.9 |
| 4-nitrophenyl | C=COCc1ccc([N+](=O)[O-])cc1 | C=CO[CH]c1ccc([N+](=O)[O-])cc1 + [H] | 83.6 |
| phenyl | C=COCc1ccccc1 | C=CO[CH]c1ccccc1 + [H] | 85.2 |
| 4-aminophenyl | C=COCc1ccc(N)cc1 | C=CO[CH]c1ccc(N)cc1 + [H] | 85.4 |
| 4-methoxyphenyl | C=COCc1ccc(OC)cc1 | C=CO[CH]c1ccc(OC)cc1 + [H] | 85.7 |
| methoxycarbonyl | C=COCC(=O)OC | C=CO[CH]C(=O)OC + [H] | 89.9 |
| dihydroxyboryl | C=COCB(O)O | C=CO[CH]B(O)O + [H] | 90.4 |
| silyl | C=COC[SiH3] | C=CO[CH][SiH3] + [H] | 92.4 |
| chloromethyl | C=COCCCl | C=CO[CH]CCl + [H] | 95.3 |
| acetamido | C=COCNC(C)=O | C=CO[CH]NC(C)=O + [H] | 95.5 |
| hydroxy | C=COCO | C=CO[CH]O + [H] | 96.5 |
| amino | C=COCN | C=CO[CH]N + [H] | 97.0 |
| 2-oxopropyl | C=COCCC(C)=O | C=CO[CH]CC(C)=O + [H] | 97.3 |
| methoxymethyl | C=COCCOC | C=CO[CH]COC + [H] | 97.3 |
| bromo | C=COCBr | C=CO[CH]Br + [H] | 97.8 |
| chloro | C=COCCl | C=CO[CH]Cl + [H] | 97.9 |
| methoxy | C=COCOC | C=CO[CH]OC + [H] | 98.4 |
| phenoxy | C=COCOc1ccccc1 | C=CO[CH]Oc1ccccc1 + [H] | 98.4 |
| acetoxy | C=COCOC(C)=O | C=CO[CH]OC(C)=O + [H] | 99.1 |
| trifluoromethoxy | C=COCOC(F)(F)F | C=CO[CH]OC(F)(F)F + [H] | 100.2 |